Calculated bond lengths and angles of CS[C@H](C)CNC(C)=O (gas phase, atoms numbered as in the SMILES, hydrogens last)

| bond | length (Å) |
| --- | --- |
| C1-S2 | 1.801 |
| S2-C3 | 1.818 |
| C3-C4 | 1.521 |
| C3-C5 | 1.528 |
| C5-N6 | 1.444 |
| N6-C7 | 1.361 |
| C7-C8 | 1.509 |
| C7=O9 | 1.219 |

| angle | value (degrees) |
| --- | --- |
| C1-S2-C3 | 100.3 |
| S2-C3-C4 | 107.9 |
| S2-C3-C5 | 112.0 |
| C4-C3-C5 | 112.0 |
| C3-C5-N6 | 112.7 |
| C5-N6-C7 | 121.9 |
| N6-C7-C8 | 115.3 |
| N6-C7-O9 | 122.9 |
| C8-C7-O9 | 121.8 |